**Enthalpies of homolysis (calculated, isolated molecules, 298.15 K, from a machine-learned potential, ±1.8 kJ/mol)**

C#CCC1OC1Cl:

| bond | radicals formed | enthalpy of homolysis (kJ/mol) |
| --- | --- | --- |
| C-C | [C]#C + [CH2]C1OC1Cl | 508 |
| C-C | C#C[CH2] + ClC1[CH]O1 | 355 |
| C-Cl | C#CCC1[CH]O1 + [Cl] | 373 |
| C-H | [C]#CCC1OC1Cl + [H] | 559 |
| C-H | C#C[CH]C1OC1Cl + [H] | 366 |
| C-H | C#CC[C]1OC1Cl + [H] | 433 |
| C-H | C#CCC1O[C]1Cl + [H] | 428 |

C#CCC1OC1F:

| bond | radicals formed | enthalpy of homolysis (kJ/mol) |
| --- | --- | --- |
| C-C | [C]#C + [CH2]C1OC1F | 508 |
| C-C | C#C[CH2] + FC1[CH]O1 | 354 |
| C-F | C#CCC1[CH]O1 + [F] | 511 |
| C-H | [C]#CCC1OC1F + [H] | 559 |
| C-H | C#C[CH]C1OC1F + [H] | 366 |
| C-H | C#CC[C]1OC1F + [H] | 436 |
| C-H | C#CCC1O[C]1F + [H] | 444 |